# Conformers of COC(=O)N1C[C@H](C2CC2)CC1=O, computed (isolated molecules, atoms numbered as in the SMILES, hydrogens last, from a machine-learned potential, ±0.004 eV)

{"conformer": "1", "shape": "C1-O2-C3-O4 1°; O2-C3-N5-C6 -180°; C6-C7-C8-C9 155°", "delta_e_ev": 0.000}
{"conformer": "2", "shape": "C1-O2-C3-O4 -1°; O2-C3-N5-C6 178°; C6-C7-C8-C9 89°", "delta_e_ev": 0.007}
{"conformer": "3", "shape": "C1-O2-C3-O4 -1°; O2-C3-N5-C6 179°; C6-C7-C8-C9 -162°", "delta_e_ev": 0.041}
{"conformer": "4", "shape": "C1-O2-C3-O4 1°; O2-C3-N5-C6 -179°; C6-C7-C8-C9 -77°", "delta_e_ev": 0.041}
{"conformer": "5", "shape": "C1-O2-C3-O4 -1°; O2-C3-N5-C6 180°; C6-C7-C8-C9 46°", "delta_e_ev": 0.044}